Calculated geometry and vibrations (gas phase, Å, at the energy minimum):

COc1ccc([C@H]2O[C@@H]2P(C)C)cc1, C11H15O2P:

29
C11H15O2P
C 0.623 5.259 1.429
O -0.009 4.601 0.349
C -0.039 3.243 0.391
C 0.486 2.476 1.425
C 0.395 1.085 1.358
C -0.199 0.454 0.276
C -0.247 -1.026 0.212
O -1.252 -1.610 -0.622
C 0.129 -1.763 -1.003
P 0.888 -3.430 -1.009
C 0.095 -4.145 0.484
C -0.196 -4.171 -2.295
C -0.733 1.238 -0.751
C -0.656 2.616 -0.696
H 0.571 6.319 1.206
H 1.668 4.957 1.517
H 0.108 5.059 2.370
H 0.956 2.936 2.281
H 0.799 0.493 2.169
H -0.122 -1.532 1.165
H 0.403 -1.148 -1.858
H -0.961 -3.881 0.539
H 0.608 -3.811 1.384
H 0.192 -5.228 0.430
H 0.026 -3.720 -3.261
H -1.250 -4.019 -2.061
H 0.009 -5.238 -2.367
H -1.226 0.754 -1.583
H -1.069 3.233 -1.481

Vibrational wavenumbers, cm⁻¹: 34, 53, 56, 91, 109, 166, 177, 191, 200, 224, 256, 259, 272, 300, 389, 396, 424, 439, 478, 538, 586, 644, 683, 714, 730, 751, 768, 823, 826, 839, 853, 865, 882, 912, 927, 950, 974, 984, 1030, 1082, 1098, 1125, 1135, 1183, 1192, 1213, 1226, 1269, 1286, 1305, 1314, 1327, 1336, 1347, 1434, 1465, 1470, 1473, 1479, 1481, 1488, 1507, 1518, 1558, 1632, 1667, 3021, 3032, 3034, 3090, 3100, 3125, 3125, 3126, 3127, 3133, 3158, 3172, 3189, 3207, 3220
Zero-point energy: 149.0 kcal/mol
Entropy at 298.15 K (vibrations below 60 cm^-1 counted as 60): 509.4 J/(mol K)
Rotational constants (GHz): 2.158, 0.224, 0.214

COc1ccc([C@H]2O[C@H]2S(C)(=O)=O)cc1, C10H12O4S:

27
C10H12O4S
C -1.380 3.729 -1.577
O -1.986 2.819 -0.677
C -1.180 1.894 -0.100
C 0.189 1.790 -0.331
C 0.920 0.792 0.312
C 0.299 -0.099 1.177
C 1.081 -1.162 1.860
O 0.475 -2.468 1.959
C 1.644 -2.327 1.177
S 1.533 -2.658 -0.577
C -0.144 -2.367 -1.033
O 2.385 -1.711 -1.236
O 1.784 -4.061 -0.716
C -1.074 0.019 1.407
C -1.810 1.003 0.773
H -2.178 4.374 -1.931
H -0.932 3.206 -2.423
H -0.620 4.330 -1.076
H 0.695 2.459 -1.009
H 1.976 0.691 0.103
H 1.588 -0.873 2.775
H 2.540 -2.812 1.553
H -0.791 -2.912 -0.352
H -0.218 -2.775 -2.039
H -0.357 -1.304 -1.024
H -1.565 -0.679 2.071
H -2.873 1.102 0.935

Vibrational wavenumbers, cm⁻¹: 39, 45, 52, 96, 125, 147, 190, 209, 220, 254, 264, 313, 329, 369, 412, 420, 432, 463, 508, 523, 557, 598, 644, 665, 712, 764, 817, 827, 838, 867, 888, 949, 960, 975, 981, 982, 1032, 1079, 1089, 1126, 1136, 1170, 1183, 1197, 1213, 1225, 1284, 1294, 1334, 1339, 1344, 1365, 1375, 1445, 1449, 1456, 1464, 1481, 1508, 1517, 1562, 1626, 1666, 3025, 3066, 3095, 3122, 3136, 3163, 3169, 3190, 3193, 3194, 3210, 3225
Zero-point energy: 131.8 kcal/mol
Entropy at 298.15 K (vibrations below 60 cm^-1 counted as 60): 500.6 J/(mol K)
Rotational constants (GHz): 1.154, 0.311, 0.282

COc1ccc([C@H]2O[C@@H]2S(C)(=O)=O)cc1, C10H12O4S:

27
C10H12O4S
C -1.331 -3.895 -3.139
O -0.256 -2.976 -3.069
C -0.206 -2.171 -1.978
C -1.128 -2.197 -0.937
C -0.971 -1.322 0.136
C 0.082 -0.420 0.178
C 0.195 0.517 1.318
O 1.495 1.070 1.590
C 0.489 1.940 1.111
S -0.109 3.112 2.306
C 1.342 4.042 2.676
O -1.048 3.952 1.624
O -0.490 2.395 3.486
C 1.006 -0.409 -0.870
C 0.867 -1.275 -1.936
H -2.291 -3.377 -3.144
H -1.301 -4.600 -2.307
H -1.203 -4.431 -4.073
H -1.958 -2.886 -0.941
H -1.687 -1.347 0.948
H -0.362 0.271 2.215
H 0.616 2.348 0.114
H 1.054 4.760 3.440
H 2.099 3.360 3.054
H 1.673 4.554 1.778
H 1.848 0.270 -0.833
H 1.578 -1.284 -2.750

Vibrational wavenumbers, cm⁻¹: 30, 49, 57, 80, 109, 168, 176, 190, 202, 250, 266, 290, 331, 380, 405, 416, 429, 471, 507, 521, 548, 588, 644, 724, 745, 777, 810, 827, 833, 854, 875, 932, 953, 974, 982, 991, 1030, 1080, 1088, 1129, 1148, 1182, 1183, 1194, 1213, 1222, 1259, 1286, 1305, 1338, 1346, 1350, 1385, 1438, 1459, 1465, 1471, 1481, 1507, 1517, 1561, 1632, 1668, 3024, 3062, 3094, 3150, 3162, 3163, 3169, 3178, 3180, 3188, 3209, 3224
Zero-point energy: 131.7 kcal/mol
Entropy at 298.15 K (vibrations below 60 cm^-1 counted as 60): 505.8 J/(mol K)
Rotational constants (GHz): 1.842, 0.205, 0.199

COc1ccc([C@H]2O[C@H]2[S@](C)=O)cc1, C10H12O3S:

26
C10H12O3S
C -0.758 -1.204 4.266
O 0.409 -0.582 3.763
C 0.548 -0.532 2.414
C 1.706 0.095 1.947
C 1.937 0.195 0.589
C 1.018 -0.317 -0.331
C 1.291 -0.172 -1.782
O 0.338 -0.737 -2.697
C 0.490 0.671 -2.679
S -0.906 1.615 -2.048
C -1.935 1.279 -3.482
O -0.483 3.032 -2.138
C -0.125 -0.944 0.140
C -0.368 -1.058 1.508
H -0.689 -1.138 5.346
H -1.657 -0.689 3.925
H -0.805 -2.253 3.967
H 2.406 0.494 2.667
H 2.838 0.681 0.237
H 2.321 -0.331 -2.084
H 0.932 1.138 -3.557
H -2.070 0.202 -3.575
H -2.891 1.769 -3.314
H -1.448 1.696 -4.362
H -0.833 -1.354 -0.566
H -1.264 -1.555 1.845

Vibrational wavenumbers, cm⁻¹: 29, 41, 47, 92, 123, 156, 186, 216, 250, 263, 282, 298, 339, 374, 389, 421, 480, 503, 539, 584, 640, 688, 722, 728, 795, 827, 835, 856, 877, 933, 949, 958, 976, 978, 1030, 1079, 1087, 1113, 1125, 1131, 1183, 1191, 1212, 1213, 1253, 1291, 1320, 1332, 1336, 1355, 1426, 1456, 1464, 1473, 1480, 1507, 1518, 1560, 1631, 1668, 3023, 3041, 3092, 3110, 3135, 3149, 3158, 3161, 3177, 3201, 3209, 3223
Zero-point energy: 127.9 kcal/mol
Entropy at 298.15 K (vibrations below 60 cm^-1 counted as 60): 492.1 J/(mol K)
Rotational constants (GHz): 1.258, 0.309, 0.295